# Bonds broken and formed (calculated, gas phase, 298.15 K, bond dissociation enthalpies in kcal/mol, machine-learned potential, ±0.6 kcal/mol)

CC(=O)C(N)C(=O)OCCO + OO (hydrogen peroxide) → OCO + CC(=O)C(N)C(=O)OCO: ΔH -62.1 kcal/mol
  broken: C-C in CC(=O)C(N)C(=O)OCCO 87.7, O-O in OO (hydrogen peroxide) 50.1
  formed: C-O in OCO 98.7, C-O in CC(=O)C(N)C(=O)OCO 101.2